# Computed proton affinities of CC(=O)Oc1ccc(C(C)=O)s1 (isolated molecules, 298.15 K, machine-learned potential, ±0.5 kcal/mol)

ion formed: atom; proton affinity (kcal/mol)
CC(=O)Oc1ccc(C(C)=[OH+])s1: O; 213.5
CC(=O)c1ccc(OC(C)=[OH+])s1: O; 192.1